**Calculated conformers of C=C[C@H](F)OC(=O)Cc1cccs1 (isolated molecules, atoms numbered as in the SMILES, hydrogens last, machine-learned potential, ±0.004 eV)**

conformer	shape	relative energy (eV)
1	C1-C2-C3-F4 -121°; C2-C3-O5-C6 -156°; C3-O5-C6-O7 -1°; O5-C6-C8-C9 -76°; C6-C8-C9-C10 -96°	0.000
2	C1-C2-C3-F4 131°; C2-C3-O5-C6 -155°; C3-O5-C6-O7 1°; O5-C6-C8-C9 -69°; C6-C8-C9-C10 -85°	0.000
3	C1-C2-C3-F4 134°; C2-C3-O5-C6 -151°; C3-O5-C6-O7 0°; O5-C6-C8-C9 -59°; C6-C8-C9-C10 103°	0.001
4	C1-C2-C3-F4 -119°; C2-C3-O5-C6 -156°; C3-O5-C6-O7 1°; O5-C6-C8-C9 -71°; C6-C8-C9-C10 98°	0.007
5	C1-C2-C3-F4 -5°; C2-C3-O5-C6 -154°; C3-O5-C6-O7 1°; O5-C6-C8-C9 -68°; C6-C8-C9-C10 99°	0.015